Calculated bond lengths and angles (gas phase, atoms numbered as in the SMILES, hydrogens last)

**CSc1cc(C(F)F)c2c(n1)SC[C@@H](S(N)(=O)=O)C2**

bond	length (Å)
C1-S2	1.796
S2-C3	1.753
C3:C4	1.401
C4:C5	1.379
C5-C6	1.502
C6-F7	1.362
C6-F8	1.359
C5:C9	1.406
C9:C10	1.395
C10:N11	1.343
C10-S12	1.757
S12-C13	1.803
C13-C14	1.520
C14-S15	1.786
S15-N16	1.641
S15=O17	1.429
S15=O18	1.429
C14-C19	1.520
N11:C3	1.321
C19-C9	1.510

angle	value (degrees)
C1-S2-C3	100.6
S2-C3-C4	118.2
S2-C3-N11	119.6
C4-C3-N11	122.3
C3-C4-C5	118.3
C4-C5-C6	117.0
C4-C5-C9	120.9
C6-C5-C9	122.1
C5-C6-F7	110.9
C5-C6-F8	111.2
F7-C6-F8	106.7
C5-C9-C10	115.5
C5-C9-C19	121.1
C10-C9-C19	123.4

**CSc1cc(C(N)=O)c(SCN)cc1C**

bond	length (Å)
C1-S2	1.796
S2-C3	1.756
C3:C4	1.388
C4:C5	1.398
C5-C6	1.511
C6-N7	1.353
C6=O8	1.221
C5:C9	1.403
C9-S10	1.774
S10-C11	1.854
C11-N12	1.429
C9:C13	1.400
C13:C14	1.386
C14-C15	1.498
C14:C3	1.408

angle	value (degrees)
C1-S2-C3	102.6
S2-C3-C4	123.4
S2-C3-C14	117.0
C4-C3-C14	119.6
C3-C4-C5	122.0
C4-C5-C6	113.3
C4-C5-C9	118.7
C6-C5-C9	128.0
C5-C6-N7	118.1
C5-C6-O8	120.0
N7-C6-O8	121.8
C5-C9-S10	125.0
C5-C9-C13	118.6
S10-C9-C13	116.3